Isomers of C5H7F3O2 (calculated, isolated molecules, 298.15 K, ±0.5 kcal/mol)

isomer: ΔH relative to the lowest isomer listed (kcal/mol)
- COC(=O)CCC(F)(F)F: 0.0
- O=C(O)[C@H](CF)CC(F)F: 6.0
- C[C@H](CC=O)OC(F)(F)F: 14.3
- CC(=O)OC[C@H](F)C(F)F: 14.5
- COC(=O)C[C@H](F)C(F)F: 15.8
- C[C@H](C=O)COC(F)(F)F: 16.6
- O=CC[C@H](CO)C(F)(F)F: 16.8
- CC[C@H](C=O)OC(F)(F)F: 17.2
- O[C@H]1CO[C@@H](C(F)(F)F)C1: 19.1
- CC(=O)COCC(F)(F)F: 23.9
- CO[C@H](C=O)CC(F)(F)F: 28.7
- C=CCOCOC(F)(F)F: 35.3